Tautomers, calculated (gas phase, 298.15 K, ±0.5 kcal/mol)

tautomer A: tautomer B; ΔH (A to B) (kcal/mol); ΔG (A to B) (kcal/mol)
C=CC1CCCC(C(C)=O)C1: C=CC1CCCC(C(=C)O)C1; 11.3; 11.9
C=CC1CCCC(C(C)=O)C1: C=CC1CCCC(=C(C)O)C1; 11.6; 11.5
C=CC1CCCC(C(N)=O)C1: C=CC1CCCC(C(=N)O)C1; 12.0; 13.1
C=CC1CCCC(C(N)=O)C1: C=CC1CCCC(=C(N)O)C1; 23.9; 24.5
C=CC1CCCC(NC(C)=O)C1: C=CC1CCCC(N=C(C)O)C1; 14.0; 14.8
C=CC1CCCC(NC(C)=O)C1: C=CC1CCCC(NC(=C)O)C1; 25.2; 26.4
CC(=O)C1CCCC(Br)C1: C=C(O)C1CCCC(Br)C1; 11.4; 12.0
CC(=O)C1CCCC(Br)C1: CC(O)=C1CCCC(Br)C1; 11.2; 11.0
CC(=O)C1CCCC(C#N)C1: C=C(O)C1CCCC(C#N)C1; 11.3; 11.9
CC(=O)C1CCCC(C#N)C1: CC(O)=C1CCCC(C#N)C1; 11.5; 11.4
CC(=O)C1CCCC(C(=O)O)C1: CC(O)=C1CCCC(C(=O)O)C1; 8.8; 9.9
CC(=O)C1CCCC(C(=O)O)C1: CC(O)=C1CCCC(=C(O)O)C1; 37.3; 36.4
CC(=O)C1CCCC(C(=O)O)C1: CC(=O)C1CCCC(=C(O)O)C1; 21.0; 22.1
CC(=O)C1CCCC(C(=O)O)C1: C=C(O)C1CCCC(C(=O)O)C1; 11.3; 11.6
CC(=O)C1CCCC(C(C)=O)C1: CC(O)=C1CCCC(=C(C)O)C1; 22.6; 22.6
CC(=O)C1CCCC(C(C)=O)C1: CC(=O)C1CCCC(=C(C)O)C1; 11.8; 11.0
CC(=O)C1CCCC(C(C)=O)C1: C=C(O)C1CCCC(C(=C)O)C1; 22.9; 23.6
CC(=O)C1CCCC(C(C)=O)C1: C=C(O)C1CCCC(=C(C)O)C1; 22.5; 22.9
CC(=O)C1CCCC(C(C)C)C1: CC(O)=C1CCCC(C(C)C)C1; 11.7; 11.5
CC(=O)C1CCCC(C(C)C)C1: C=C(O)C1CCCC(C(C)C)C1; 11.4; 11.9
CC(=O)C1CCCC(C(F)(F)F)C1: CC(O)=C1CCCC(C(F)(F)F)C1; 11.0; 10.6
CC(=O)C1CCCC(C(F)(F)F)C1: C=C(O)C1CCCC(C(F)(F)F)C1; 10.9; 11.0
CC(=O)C1CCCC(C)C1: C=C(O)C1CCCC(C)C1; 11.4; 11.9
CC(=O)C1CCCC(C)C1: CC(O)=C1CCCC(C)C1; 11.8; 11.7
CC(=O)C1CCCC(CO)C1: C=C(O)C1CCCC(CO)C1; 11.6; 12.3
CC(=O)C1CCCC(CO)C1: CC(O)=C1CCCC(CO)C1; 11.6; 11.7
CC(=O)C1CCCC(Cl)C1: C=C(O)C1CCCC(Cl)C1; 11.4; 12.0
CC(=O)C1CCCC(Cl)C1: CC(O)=C1CCCC(Cl)C1; 11.1; 11.0